Computed conformers of C=C[C@@H](O/C=C/C)C(C)=O (gas phase, atoms numbered as in the SMILES, hydrogens last, machine-learned potential, ±0.4 kJ/mol):

conformer: shape | relative energy (kJ/mol)
1: C1-C2-C3-O4 -4°; C2-C3-O4-C5 -169°; C3-O4-C5-C6 -3°; C2-C3-C8-C9 -89° | 0.0
2: C1-C2-C3-O4 -6°; C2-C3-O4-C5 -83°; C3-O4-C5-C6 8°; C2-C3-C8-C9 -100° | 5.3
3: C1-C2-C3-O4 -3°; C2-C3-O4-C5 -166°; C3-O4-C5-C6 -157°; C2-C3-C8-C9 -92° | 6.9
4: C1-C2-C3-O4 -5°; C2-C3-O4-C5 -77°; C3-O4-C5-C6 170°; C2-C3-C8-C9 -101° | 8.0
5: C1-C2-C3-O4 152°; C2-C3-O4-C5 -74°; C3-O4-C5-C6 1°; C2-C3-C8-C9 -90° | 9.5